**Geometry and vibrations, computed (isolated molecules, Å, at the energy minimum)**

CC(=O)NC[C@@](O)(C#N)OC(F)(F)F, C6H7F3N2O3

Vibrational wavenumbers, cm⁻¹: 38, 49, 53, 68, 81, 128, 160, 172, 206, 248, 290, 317, 358, 399, 425, 444, 478, 496, 544, 570, 618, 632, 647, 666, 701, 749, 793, 866, 899, 991, 1022, 1066, 1092, 1135, 1150, 1213, 1244, 1271, 1289, 1311, 1330, 1396, 1412, 1468, 1478, 1493, 1497, 1564, 1721, 2293, 3062, 3085, 3143, 3155, 3164, 3512, 3662
Zero-point energy: 378.7 kJ/mol
Entropy at 298.15 K (vibrations below 60 cm^-1 counted as 60): 499.2 J/(mol K)
Rotational constants (GHz): 1.404, 0.398, 0.356

21
C6H7F3N2O3
C -0.31 2.89 1.91
C -0.58 1.84 0.87
O -0.77 2.12 -0.31
N -0.57 0.55 1.29
C -0.88 -0.52 0.39
C 0.31 -0.91 -0.50
O 0.77 0.11 -1.27
C 1.41 -1.42 0.36
N 2.19 -1.77 1.13
O -0.22 -2.00 -1.27
C 0.45 -2.38 -2.39
F 0.05 -3.61 -2.68
F 0.17 -1.60 -3.42
F 1.76 -2.39 -2.22
H 0.71 3.25 1.78
H -0.98 3.73 1.73
H -0.43 2.52 2.92
H -0.34 0.35 2.25
H -1.69 -0.22 -0.28
H -1.20 -1.40 0.95
H 0.14 0.86 -1.23

CC(=O)NC[C@@](O)(C#N)c1ccccc1, C11H12N2O2

Vibrational wavenumbers, cm⁻¹: 27, 33, 49, 65, 94, 123, 157, 181, 228, 273, 281, 312, 385, 410, 425, 440, 455, 467, 534, 594, 623, 626, 632, 659, 698, 712, 737, 770, 855, 864, 938, 959, 984, 996, 1011, 1018, 1022, 1052, 1065, 1099, 1111, 1133, 1172, 1179, 1201, 1242, 1296, 1318, 1335, 1356, 1380, 1412, 1465, 1477, 1482, 1492, 1498, 1532, 1567, 1635, 1652, 1720, 2279, 3062, 3072, 3138, 3142, 3163, 3173, 3186, 3197, 3209, 3222, 3535, 3659
Zero-point energy: 565.5 kJ/mol
Entropy at 298.15 K (vibrations below 60 cm^-1 counted as 60): 502.5 J/(mol K)
Rotational constants (GHz): 1.373, 0.343, 0.312

27
C11H12N2O2
C -1.66 2.36 -3.47
C -0.71 1.81 -2.44
O 0.27 2.44 -2.07
N -1.00 0.58 -1.97
C -0.13 -0.12 -1.04
C -0.20 0.40 0.41
O 0.42 1.65 0.54
C -1.64 0.50 0.77
N -2.77 0.55 0.98
C 0.50 -0.61 1.32
C -0.16 -1.77 1.73
C 0.51 -2.71 2.50
C 1.83 -2.50 2.86
C 2.49 -1.35 2.46
C 1.82 -0.40 1.69
H -1.87 3.40 -3.24
H -2.60 1.81 -3.53
H -1.17 2.33 -4.44
H -1.88 0.16 -2.20
H -0.40 -1.17 -1.05
H 0.91 -0.02 -1.36
H 0.46 2.07 -0.34
H -1.20 -1.93 1.46
H -0.01 -3.60 2.82
H 2.35 -3.23 3.47
H 3.51 -1.17 2.75
H 2.31 0.51 1.38

CC(=O)NC[C@@](O)(C#N)c1ccco1, C9H10N2O3

Vibrational wavenumbers, cm⁻¹: 25, 49, 52, 70, 93, 113, 161, 184, 232, 265, 311, 321, 411, 434, 449, 465, 478, 592, 608, 622, 643, 686, 690, 735, 753, 838, 853, 889, 890, 899, 983, 993, 1024, 1029, 1065, 1100, 1112, 1133, 1168, 1198, 1251, 1278, 1302, 1331, 1383, 1411, 1417, 1471, 1480, 1488, 1496, 1553, 1570, 1650, 1721, 2280, 3063, 3074, 3144, 3147, 3158, 3265, 3287, 3295, 3514, 3661
Zero-point energy: 486.3 kJ/mol
Entropy at 298.15 K (vibrations below 60 cm^-1 counted as 60): 490.3 J/(mol K)
Rotational constants (GHz): 1.606, 0.402, 0.380

24
C9H10N2O3
C -1.61 2.86 2.42
C -1.29 1.52 1.84
O -2.12 0.62 1.79
N -0.03 1.35 1.36
C 0.42 0.10 0.79
C -0.20 -0.25 -0.58
O -1.49 -0.76 -0.46
C -0.19 0.99 -1.41
N -0.17 1.98 -2.00
C 0.62 -1.31 -1.24
C 0.34 -2.58 -1.61
C 1.55 -3.09 -2.19
C 2.46 -2.09 -2.13
O 1.91 -0.99 -1.55
H -2.33 3.35 1.77
H -0.74 3.50 2.54
H -2.08 2.71 3.39
H 0.57 2.15 1.32
H 0.18 -0.73 1.46
H 1.50 0.17 0.68
H -1.90 -0.36 0.33
H -0.61 -3.07 -1.49
H 1.71 -4.07 -2.60
H 3.48 -2.00 -2.43

CC(=O)NC[C@@](O)(F)C#N, C5H7FN2O2

Vibrational wavenumbers, cm⁻¹: 39, 52, 82, 148, 175, 204, 268, 300, 341, 428, 438, 465, 496, 565, 619, 634, 667, 705, 756, 865, 995, 1024, 1065, 1076, 1133, 1159, 1246, 1305, 1329, 1398, 1412, 1469, 1479, 1493, 1501, 1563, 1720, 2297, 3064, 3081, 3149, 3152, 3156, 3529, 3665
Zero-point energy: 333.2 kJ/mol
Entropy at 298.15 K (vibrations below 60 cm^-1 counted as 60): 422.0 J/(mol K)
Rotational constants (GHz): 2.298, 0.885, 0.767

17
C5H7FN2O2
C 1.89 -1.09 1.53
C 1.08 -0.04 0.82
O 0.89 1.07 1.29
N 0.56 -0.39 -0.39
C -0.13 0.58 -1.20
C -1.58 0.81 -0.77
O -1.71 1.22 0.52
F -2.08 1.76 -1.63
C -2.38 -0.43 -0.97
N -2.92 -1.44 -1.15
H 2.90 -0.71 1.65
H 1.92 -2.04 1.00
H 1.46 -1.23 2.52
H 0.67 -1.33 -0.72
H -0.13 0.25 -2.24
H 0.37 1.54 -1.13
H -0.83 1.46 0.87

CC(=O)O[C@@](O)(C#N)CS, C5H7NO3S

Vibrational wavenumbers, cm⁻¹: 60, 84, 95, 105, 123, 183, 203, 239, 256, 360, 377, 399, 472, 552, 581, 615, 635, 661, 738, 798, 826, 924, 978, 1038, 1065, 1077, 1112, 1163, 1256, 1294, 1314, 1414, 1423, 1460, 1478, 1485, 1796, 2288, 2703, 3069, 3092, 3145, 3157, 3188, 3731
Zero-point energy: 317.1 kJ/mol
Entropy at 298.15 K (vibrations below 60 cm^-1 counted as 60): 438.8 J/(mol K)
Rotational constants (GHz): 1.608, 0.843, 0.738

17
C5H7NO3S
C 0.88 -1.66 2.06
C -0.01 -0.62 1.46
O -0.79 0.08 2.05
O 0.15 -0.56 0.11
C -0.59 0.45 -0.57
O -1.95 0.31 -0.38
C -0.11 1.78 -0.12
N 0.27 2.84 0.14
C -0.32 0.27 -2.05
S 1.40 0.43 -2.54
H 1.92 -1.41 1.85
H 0.67 -2.63 1.61
H 0.71 -1.70 3.13
H -2.12 0.44 0.56
H -0.95 0.97 -2.60
H -0.63 -0.74 -2.31
H 1.48 1.75 -2.39

CC(=O)O[C@@](O)(C#N)Cc1ccc(N)cc1, C11H12N2O3

Vibrational wavenumbers, cm⁻¹: 29, 47, 60, 65, 93, 112, 132, 161, 188, 224, 282, 288, 321, 337, 377, 392, 410, 419, 473, 504, 540, 559, 586, 623, 629, 640, 652, 674, 743, 773, 805, 829, 846, 864, 873, 951, 963, 972, 1020, 1035, 1042, 1075, 1088, 1106, 1146, 1164, 1202, 1238, 1255, 1292, 1308, 1347, 1361, 1365, 1413, 1426, 1474, 1478, 1479, 1486, 1563, 1635, 1658, 1677, 1793, 2288, 3067, 3068, 3124, 3144, 3169, 3172, 3185, 3186, 3189, 3568, 3670, 3732
Zero-point energy: 575.0 kJ/mol
Entropy at 298.15 K (vibrations below 60 cm^-1 counted as 60): 525.5 J/(mol K)
Rotational constants (GHz): 0.958, 0.322, 0.290

28
C11H12N2O3
C 2.99 -0.50 -2.18
C 2.72 0.66 -1.27
O 3.18 1.77 -1.38
O 1.87 0.31 -0.28
C 1.46 1.37 0.61
O 2.53 1.97 1.23
C 0.66 2.34 -0.18
N -0.00 3.11 -0.74
C 0.60 0.71 1.68
C -0.61 -0.02 1.16
C -0.53 -1.36 0.81
C -1.64 -2.04 0.30
C -2.85 -1.37 0.14
N -3.98 -2.06 -0.31
C -2.94 -0.02 0.49
C -1.83 0.64 1.00
H 2.09 -0.71 -2.74
H 3.24 -1.38 -1.59
H 3.80 -0.24 -2.85
H 3.05 2.39 0.54
H 1.27 0.03 2.21
H 0.31 1.50 2.37
H 0.40 -1.89 0.92
H -1.56 -3.08 0.05
H -4.68 -1.47 -0.75
H -3.78 -2.86 -0.88
H -3.87 0.50 0.38
H -1.91 1.69 1.26